Dissociation curves (calculated, gas phase, molecules kept rigid in the shapes that they have in contact, zero with the same shapes far apart, ±0.1 kcal/mol)

**bromide ([Br-]) and cyclopentadiene (C1=CCC=C1), Br···C**

distance (Å)	energy (kcal/mol)
3.22	-5.2
3.42	-6.6
3.62	-7.0
3.82	-6.8
4.02	-6.3
4.32	-5.4
4.62	-4.6
5.12	-3.4
5.62	-2.5
6.62	-1.4
7.62	-1.0
9.62	-0.5

**CONC(N)=O and bromomethane (CBr), H···Br**

distance (Å)	energy (kcal/mol)
2.24	-2.5
2.44	-5.4
2.64	-6.0
2.84	-5.6
3.04	-4.9
3.34	-3.8
3.64	-2.9
4.14	-1.8
4.64	-1.2
5.64	-0.6
6.64	-0.3
8.64	-0.1

**[C-]#[N+]CC#CC and acetaldehyde (CC=O), C···C**

distance (Å)	energy (kcal/mol)
2.96	-3.4
3.16	-5.0
3.36	-5.3
3.56	-5.1
3.76	-4.7
4.06	-4.0
4.36	-3.4
4.86	-2.6
5.36	-2.0
6.36	-1.2
7.36	-0.7
9.36	-0.3

**CSSCBr and toluene (Cc1ccccc1), Br···C**

distance (Å)	energy (kcal/mol)
3.38	-3.4
3.58	-5.7
3.78	-6.3
3.98	-6.0
4.18	-5.3
4.48	-4.2
4.78	-3.1
5.28	-1.9
5.78	-1.2
6.78	-0.5
7.78	-0.2
9.78	-0.1

**NCS(=O)(=O)O and c1cnc[nH]1, H···N**

distance (Å)	energy (kcal/mol)
1.17	-4.2
1.37	-18.2
1.57	-21.0
1.77	-19.5
1.97	-16.7
2.27	-12.3
2.57	-8.8
3.07	-5.0
3.57	-3.0
4.57	-1.3
5.57	-0.6
7.57	-0.2

**CSC[C@@H](N)O and ammonia (N), N···N**

distance (Å)	energy (kcal/mol)
2.81	-2.9
3.01	-5.3
3.21	-5.8
3.41	-5.5
3.61	-4.8
3.91	-3.7
4.21	-2.7
4.71	-1.6
5.21	-1.0
6.21	-0.4
7.21	-0.2
9.21	0.0